## Computed conformers of O=[N+]([O-])[C@H]1CC[C@@H](C2CC2)CC1 (gas phase, atoms numbered as in the SMILES, hydrogens last, from a machine-learned potential, ±0.4 kJ/mol)

| conformer | shape | relative energy (kJ/mol) |
| --- | --- | --- |
| 1 | O1-N2-C4-C5 -63°; C6-C7-C8-C9 -83°; N2 on C4 axial; C8 on C7 equatorial | 0.00 |
| 2 | O1-N2-C4-C5 -168°; C6-C7-C8-C9 47°; N2 on C4 axial; C8 on C7 equatorial | 2.24 |
| 3 | O1-N2-C4-C5 -68°; C6-C7-C8-C9 -155° | 17.49 |
| 4 | O1-N2-C4-C5 121°; C6-C7-C8-C9 -153° | 18.06 |
| 5 | O1-N2-C4-C5 117°; C6-C7-C8-C9 153° | 22.23 |